**Torsional profiles (computed, isolated molecules, the rest relaxed at each angle, atoms numbered as in the SMILES, hydrogens last, ±0.4 kJ/mol)**

N[C@@H]1CCC(=O)N1

H8-N1-C2-C3 angle (degrees)  energy (kJ/mol)
-150                         11.3
-120                         8.5
-90                          3.7
-60                          4.2
-30                          13.4
0                            20.4
30                           9.0
60                           0.0
90                           4.9
120                          15.4
150                          16.5
180                          12.6

CP(C)[C@@H]1C=C1Cl

C1-P2-C4-C5 angle (degrees)  energy (kJ/mol)
-150                         5.3
-120                         0.9
-90                          0.5
-60                          4.9
-30                          7.6
0                            3.9
30                           1.2
60                           3.1
90                           5.0
120                          2.5
150                          0.9
180                          4.7

C#CC[C@@H](Br)[S@@](C)=O

C3-C4-S6-C7 angle (degrees)  energy (kJ/mol)
-150                         7.1
-120                         23.0
-90                          20.3
-60                          13.3
-30                          12.3
0                            25.1
30                           22.6
60                           12.4
90                           13.8
120                          16.8
150                          9.1
180                          0.0